Computed enthalpies of isomers (isolated molecules, 298.15 K, ±0.2 kcal/mol)

C5H6O4:

isomer: relative enthalpy (kcal/mol)
CC(=O)/C=C(\O)C(=O)O: 0.0
CC(=O)/C=C(/O)C(=O)O: 0.7

C6H9F4N:

CN(/C=C\C(F)F)CC(F)F: 4.8
CN(/C=C/C(F)F)CC(F)F: 0.0